Bonds broken and formed (computed, isolated molecules, 298.15 K, bond dissociation enthalpies in kcal/mol, ±0.5 kcal/mol)

C=CCCCOC(C)=O + ClCl (chlorine) -> C=CCCl + CC(=O)OCCCl: ΔH -20.3 kcal/mol
  broken: C-C in C=CCCCOC(C)=O 76.0, Cl-Cl in ClCl (chlorine) 57.8
  formed: C-Cl in C=CCCl 69.4, C-Cl in CC(=O)OCCCl 84.7